**Bond lengths and angles (computed, gas phase, atoms numbered as in the SMILES, hydrogens last)**

**N[C@H]1CO[C@@H](N)C1**

bond	length (Å)
N1-C2	1.465
C2-C3	1.523
C3-O4	1.423
O4-C5	1.440
C5-N6	1.435
C5-C7	1.526
C7-C2	1.524

angle	value (degrees)
N1-C2-C3	110.0
N1-C2-C7	109.7
C3-C2-C7	101.0
C2-C3-O4	107.2
C3-O4-C5	110.5
O4-C5-N6	113.8
O4-C5-C7	104.3
N6-C5-C7	111.9
C5-C7-C2	103.1

**N[C@H]1CO[C@H](P(=O)(O)O)C1**

bond	length (Å)
N1-C2	1.457
C2-C3	1.515
C3-O4	1.436
O4-C5	1.443
C5-P6	1.809
P6=O7	1.461
P6-O8	1.583
P6-O9	1.585
C5-C10	1.536
C10-C2	1.538

angle	value (degrees)
N1-C2-C3	109.2
N1-C2-C10	115.4
C3-C2-C10	100.4
C2-C3-O4	103.8
C3-O4-C5	107.3
O4-C5-P6	104.7
O4-C5-C10	106.9
P6-C5-C10	114.1
C5-P6-O7	113.8
C5-P6-O8	102.9
C5-P6-O9	105.6
O7-P6-O8	117.2
O7-P6-O9	114.7
O8-P6-O9	100.9

**NC[C@H]1C[C@H](C(F)(F)F)CO1**

bond	length (Å)
N1-C2	1.459
C2-C3	1.513
C3-C4	1.540
C4-C5	1.529
C5-C6	1.501
C6-F7	1.342
C6-F8	1.338
C6-F9	1.341
C5-C10	1.525
C10-O11	1.414
O11-C3	1.433

angle	value (degrees)
N1-C2-C3	109.6
C2-C3-C4	114.1
C2-C3-O11	107.2
C4-C3-O11	106.6
C3-C4-C5	103.6
C4-C5-C6	113.9
C4-C5-C10	102.2
C6-C5-C10	113.6
C5-C6-F7	111.3
C5-C6-F8	111.8
C5-C6-F9	112.5
F7-C6-F8	107.2
F7-C6-F9	106.8
F8-C6-F9	107.0

**NC[C@H]1C[C@@H](C(F)(F)F)CO1**

bond	length (Å)
N1-C2	1.457
C2-C3	1.513
C3-C4	1.530
C4-C5	1.538
C5-C6	1.505
C6-F7	1.343
C6-F8	1.339
C6-F9	1.337
C5-C10	1.540
C10-O11	1.413
O11-C3	1.424

angle	value (degrees)
N1-C2-C3	110.2
C2-C3-C4	115.6
C2-C3-O11	108.1
C4-C3-O11	104.5
C3-C4-C5	103.6
C4-C5-C6	112.2
C4-C5-C10	103.6
C6-C5-C10	111.8
C5-C6-F7	111.2
C5-C6-F8	111.6
C5-C6-F9	112.5
F7-C6-F8	107.0
F7-C6-F9	107.0
F8-C6-F9	107.3

**NC[C@H]1C[C@H](C=O)CO1**

bond	length (Å)
N1-C2	1.454
C2-C3	1.519
C3-C4	1.536
C4-C5	1.523
C5-C6	1.510
C6=O7	1.205
C5-C8	1.525
C8-O9	1.416
O9-C3	1.441

angle	value (degrees)
N1-C2-C3	115.1
C2-C3-C4	113.1
C2-C3-O9	109.5
C4-C3-O9	106.6
C3-C4-C5	103.4
C4-C5-C6	112.5
C4-C5-C8	101.4
C6-C5-C8	109.4
C5-C6-O7	124.7
C5-C8-O9	104.0
C8-O9-C3	108.4

**NC[C@H]1C[C@@H](C=O)CO1**

bond	length (Å)
N1-C2	1.459
C2-C3	1.514
C3-C4	1.540
C4-C5	1.532
C5-C6	1.515
C6=O7	1.206
C5-C8	1.517
C8-O9	1.419
O9-C3	1.430

angle	value (degrees)
N1-C2-C3	109.1
C2-C3-C4	113.8
C2-C3-O9	107.2
C4-C3-O9	106.5
C3-C4-C5	103.7
C4-C5-C6	112.0
C4-C5-C8	102.3
C6-C5-C8	112.3
C5-C6-O7	124.3
C5-C8-O9	104.3
C8-O9-C3	108.9